Computed conformers of NNc1ccc(CCO)o1 (gas phase, atoms numbered as in the SMILES, hydrogens last, from a machine-learned potential, ±0.4 kJ/mol)

conformer,shape,energy above the lowest (kJ/mol)
1,H11-N1-N2-C3 84°; N1-N2-C3-C4 -21°; C5-C6-C7-C8 99°; C6-C7-C8-O9 -62°; C7-C8-O9-H20 52°,0.0
2,H11-N1-N2-C3 -84°; N1-N2-C3-C4 18°; C5-C6-C7-C8 117°; C6-C7-C8-O9 70°; C7-C8-O9-H20 -54°,1.6
3,H11-N1-N2-C3 -29°; N1-N2-C3-C4 119°; C5-C6-C7-C8 120°; C6-C7-C8-O9 70°; C7-C8-O9-H20 -55°,3.7
4,H11-N1-N2-C3 90°; N1-N2-C3-C4 18°; C5-C6-C7-C8 102°; C6-C7-C8-O9 -62°; C7-C8-O9-H20 52°,5.9
5,H11-N1-N2-C3 90°; N1-N2-C3-C4 17°; C5-C6-C7-C8 -114°; C6-C7-C8-O9 -69°; C7-C8-O9-H20 48°,9.0